## Bond strengths of OCCc1cc(CCc2ccnc(Sc3cccnc3)n2)ncn1, calculated (isolated molecules, 298.15 K, ±0.03 eV)

bond,radicals formed,bond dissociation enthalpy (eV)
C-H,OCCc1cc(CCc2[c]cnc(Sc3cccnc3)n2)ncn1 + [H] (hydrogen atom),4.976
C-H,OCCc1cc(CCc2ccnc(Sc3c[c]cnc3)n2)ncn1 + [H] (hydrogen atom),4.927
C-H,OCCc1cc(CCc2ccnc(Sc3[c]ccnc3)n2)ncn1 + [H] (hydrogen atom),4.909
C-H,OCCc1[c]c(CCc2ccnc(Sc3cccnc3)n2)ncn1 + [H] (hydrogen atom),4.902
C-H,OCCc1cc(CCc2ccnc(Sc3[c]nccc3)n2)ncn1 + [H] (hydrogen atom),4.782
O-H,[O]CCc1cc(CCc2ccnc(Sc3cccnc3)n2)ncn1 + [H] (hydrogen atom),4.747
C-H,OCCc1cc(CCc2ccnc(Sc3cc[c]nc3)n2)ncn1 + [H] (hydrogen atom),4.704
C-H,OCCc1cc(CCc2ccnc(Sc3cccnc3)n2)n[c]n1 + [H] (hydrogen atom),4.669
C-H,OCCc1cc(CCc2c[c]nc(Sc3cccnc3)n2)ncn1 + [H] (hydrogen atom),4.650
C-C,[CH2]Cc1cc(CCO)ncn1 + [c]1ccnc(Sc2cccnc2)n1,4.605
C-C,[CH2]CO + [c]1cc(CCc2ccnc(Sc3cccnc3)n2)ncn1,4.588
C-C,OCCc1c[c]ncn1 + [CH2]Cc1ccnc(Sc2cccnc2)n1,4.586
C-O,[OH] (hydroxyl radical) + [CH2]Cc1cc(CCc2ccnc(Sc3cccnc3)n2)ncn1,4.326
C-H,O[CH]Cc1cc(CCc2ccnc(Sc3cccnc3)n2)ncn1 + [H] (hydrogen atom),4.151
C-S,OCCc1cc(CCc2ccnc([S])n2)ncn1 + [c]1cccnc1,3.993
C-H,OC[CH]c1cc(CCc2ccnc(Sc3cccnc3)n2)ncn1 + [H] (hydrogen atom),3.909
C-H,OCCc1cc([CH]Cc2ccnc(Sc3cccnc3)n2)ncn1 + [H] (hydrogen atom),3.856
C-H,OCCc1cc(C[CH]c2ccnc(Sc3cccnc3)n2)ncn1 + [H] (hydrogen atom),3.807
C-S,OCCc1cc(CCc2ccn[c]n2)ncn1 + [S]c1cccnc1,3.592
C-C,[CH2]O + [CH2]c1cc(CCc2ccnc(Sc3cccnc3)n2)ncn1,3.583
C-C,[CH2]c1cc(CCO)ncn1 + [CH2]c1ccnc(Sc2cccnc2)n1,3.288